Deprotonation enthalpies (computed, isolated molecules, 298.15 K, ±0.5 kcal/mol)

**C=CCC(CO)CO**

| ion formed | atom | deprotonation enthalpy (kcal/mol) |
| --- | --- | --- |
| C=CCC(C[O-])CO | O | 358.6 |

**C#CCC(O)NC(C)=O**

| ion formed | atom | deprotonation enthalpy (kcal/mol) |
| --- | --- | --- |
| C#CCC(O)[N-]C(C)=O | N | 349.8 |
| C#CCC([O-])NC(C)=O | O | 357.1 |
| C#CCC(O)NC([CH2-])=O | C | 365.1 |
| [C-]#CCC(O)NC(C)=O | C | 365.5 |

**NN=CC(F)F**

| ion formed | atom | deprotonation enthalpy (kcal/mol) |
| --- | --- | --- |
| [NH-]N=CC(F)F | N | 357.0 |

**CC(=O)Oc1ccsc1**

| ion formed | atom | deprotonation enthalpy (kcal/mol) |
| --- | --- | --- |
| [CH2-]C(=O)Oc1ccsc1 | C | 362.2 |